Binding of pairs of molecules, calculated (gas phase, best geometry found, against the relaxed molecules far apart, ±0.4 kJ/mol)

pair: energy gained on contact (kJ/mol)
- CO[SiH2]S with c1ccoc1 (furan): 11
- CCCF with CN(C)C (trimethylamine): 15
- C[P@@H][N+](=O)[O-] with CN (methylamine): 27
- SC1C=C1 with C1CCOC1 (tetrahydrofuran): 22
- SN1CCCO1 with CNC (dimethylamine): 25
- CS(C)=O (dimethyl sulfoxide) with [SiH4]: 13
- COC (dimethyl ether) with C1CCOC1 (tetrahydrofuran): 16
- NC(=O)C=C=O with c1ccncc1 (pyridine): 36

19
CO[SiH2]S and c1ccoc1, energy gained on contact 11 kJ/mol
C -1.99 -1.89 0.03
O -0.86 -1.68 0.88
Si -0.85 -0.51 2.01
S 1.12 0.09 2.47
H -1.69 -2.58 -0.75
H -2.31 -0.95 -0.42
H -2.82 -2.33 0.59
H -1.67 0.62 1.52
H -1.39 -1.00 3.29
H 1.34 0.69 1.29
C 2.14 0.62 -1.40
C 1.71 1.97 -1.22
C 0.37 1.91 -1.01
O -0.06 0.62 -1.04
C 1.04 -0.15 -1.28
H 3.14 0.27 -1.59
H 2.30 2.87 -1.25
H -0.39 2.65 -0.83
H 0.87 -1.21 -1.29

24
CCCF and CN(C)C, energy gained on contact 15 kJ/mol
C 1.37 -0.05 -2.03
C 2.15 -1.14 -1.31
C 1.31 -1.88 -0.31
F 0.26 -2.54 -0.96
H 0.55 -0.48 -2.60
H 2.01 0.51 -2.71
H 0.94 0.65 -1.31
H 2.99 -0.70 -0.76
H 2.57 -1.85 -2.02
H 1.88 -2.65 0.22
H 0.85 -1.19 0.41
C -0.94 0.61 2.33
N -0.83 0.71 0.89
C -1.01 2.09 0.47
C -1.82 -0.13 0.25
H -1.93 0.93 2.70
H -0.18 1.23 2.80
H -0.78 -0.42 2.64
H -0.25 2.72 0.93
H -0.91 2.16 -0.61
H -2.00 2.49 0.75
H -2.85 0.17 0.51
H -1.71 -0.08 -0.83
H -1.68 -1.17 0.55

16
C[P@@H][N+](=O)[O-] and CN, energy gained on contact 27 kJ/mol
C -1.03 0.58 0.94
P 0.66 1.10 0.45
N 0.91 2.26 1.87
O 2.05 2.34 2.32
O -0.02 2.97 2.22
H -1.70 1.42 0.78
H -1.32 -0.25 0.30
H -1.08 0.28 1.98
H 1.42 0.11 1.10
C -0.51 -1.78 -1.78
N 0.67 -1.02 -1.35
H -1.30 -1.08 -2.04
H -0.33 -2.43 -2.64
H -0.86 -2.39 -0.95
H 1.02 -0.46 -2.11
H 1.42 -1.66 -1.10